Computed electron affinities of radicals (gas phase, 298.15 K, from a machine-learned potential, ±1.8 kJ/mol)

| radical | anion | electron affinity (kJ/mol) |
| --- | --- | --- |
| [O]OCC=O | O=CCO[O-] | 183 |
| [O]OCCO | [O-]OCCO | 190 |
| [O]OCCCO | [O-]OCCCO | 200 |
| O=C(O)[CH]COO | O=C(O)[CH-]COO | 238 |
| [O]CCOO | [O-]CCOO | 276 |
| [O]C(=O)CCOO | O=C([O-])CCOO | 391 |
| [O]C(=O)COO | O=C([O-])COO | 406 |